# Isomers of C16H22OS2 (calculated, gas phase, 298.15 K, ±0.3 kcal/mol)

| isomer | relative enthalpy (kcal/mol) |
| --- | --- |
| C=C[C@@H]1CCSCC[C@H]1[C@@H](OC)Sc1ccccc1 | 0.0 |
| C=C[C@@H]1CCSCC[C@H]1[C@H](OC)Sc1ccccc1 | 0.9 |
| C=C[C@@H]1CCSCC[C@@H]1[C@H](OC)Sc1ccccc1 | 0.1 |
| C=C[C@@H]1CCSCC[C@@H]1[C@@H](OC)Sc1ccccc1 | 0.8 |